# Vibrations (calculated, isolated molecules, harmonic)

## NS(=O)(=O)c1cc(CSc2ncco2)oc1NO, C8H9N3O5S2

Frequencies (harmonic, cm-1): 16, 24, 28, 58, 71, 106, 128, 142, 179, 188, 199, 234, 263, 278, 299, 343, 369, 406, 425, 447, 480, 503, 511, 545, 597, 611, 627, 656, 667, 706, 716, 741, 753, 761, 836, 841, 869, 882, 897, 925, 943, 976, 1038, 1092, 1102, 1120, 1129, 1158, 1160, 1184, 1189, 1213, 1264, 1269, 1306, 1358, 1367, 1396, 1440, 1445, 1532, 1547, 1576, 1592, 1639, 1666, 3084, 3155, 3277, 3280, 3312, 3529, 3564, 3643, 3717
Zero-point energy: 494 kJ/mol
Entropy at 298.15 K (vibrations below 60 cm^-1 counted as 60): 560.0 J/(mol K)
Rotational constants (GHz): 0.600, 0.210, 0.173

## N#C[C@H]1C=C(C(=O)O)C1, C6H5NO2

Frequencies (harmonic, cm-1): 62, 73, 140, 206, 233, 350, 387, 501, 531, 574, 588, 690, 737, 798, 883, 942, 970, 986, 1053, 1121, 1124, 1181, 1212, 1228, 1301, 1328, 1415, 1484, 1661, 1805, 2292, 3087, 3093, 3149, 3235, 3775
Zero-point energy: 264 kJ/mol
Entropy at 298.15 K (vibrations below 60 cm^-1 counted as 60): 379.2 J/(mol K)
Rotational constants (GHz): 4.617, 0.855, 0.789